# Bonds broken and formed (computed, isolated molecules, 298.15 K, bond dissociation enthalpies in kJ/mol, ±2 kJ/mol)

CN(C)N1CCCC1=O + bromine, BrBr -> CN(C)N1CC(Br)CC1=O + hydrogen bromide, Br; broken C-H in CN(C)N1CCCC1=O 410, Br-Br in bromine, BrBr 192; formed C-Br in CN(C)N1CC(Br)CC1=O 285, H-Br in hydrogen bromide, Br 365; ΔH 602 - 650 = -48 kJ/mol